A relaxed molecule, calculated positions (Å). Atoms in the order of the SMILES, hydrogens last

atom  x (Å)   y (Å)   z (Å)
C1    -0.491  -2.615  -1.429
C2    -0.349  -1.670  -2.355
C3    0.514   -0.452  -2.170
O4    1.023   -0.323  -0.867
C5    0.109   0.322   0.012
C6    0.758   0.304   1.361
C7    0.196   0.455   2.562
S8    -1.537  0.642   2.871
C9    -1.403  2.256   3.656
O10   -2.235  0.851   1.582
C11   1.731   -0.514  -3.074
F12   1.337   -0.745  -4.353
F13   2.375   0.678   -3.068
H14   0.012   -2.542  -0.475
H15   -1.117  -3.475  -1.608
H16   -0.853  -1.751  -3.308
H17   -0.045  0.447   -2.459
H18   -0.857  -0.178  0.016
H19   -0.052  1.353   -0.322
H20   1.832   0.160   1.326
H21   0.793   0.405   3.465
H22   -0.778  2.179   4.544
H23   -0.982  2.955   2.936
H24   -2.412  2.550   3.932
H25   2.432   -1.289  -2.773

Bonds of each atom but hydrogen, with their lengths:
C1: C2 1.331, H14 1.081, H15 1.079
C2: C1 1.331, C3 1.504, H16 1.081
C3: C2 1.504, O4 1.405, C11 1.517, H17 1.097
O4: C3 1.405, C5 1.423
C5: O4 1.423, C6 1.497, H18 1.088, H19 1.096
C6: C5 1.497, C7 1.335, H20 1.084
C7: C6 1.335, S8 1.770, H21 1.084
S8: C7 1.770, C9 1.800, O10 1.481
C9: S8 1.800, H22 1.089, H23 1.088, H24 1.087
O10: S8 1.481
C11: C3 1.517, F12 1.358, F13 1.355, H25 1.087
F12: C11 1.358
F13: C11 1.355

Double bonds: C1=C2, C6=C7, S8=O10

SMILES: C=C[C@@H](OC/C=C\[S@@](C)=O)C(F)F